## Bond lengths and angles of C#Cc1cccc(/C=C\P(C)C)c1, computed (isolated molecules, atoms numbered as in the SMILES, hydrogens last)

bond	length (Å)
C1#C2	1.207
C2-C3	1.431
C3:C4	1.398
C4:C5	1.389
C5:C6	1.389
C6:C7	1.399
C7-C8	1.469
C8=C9	1.345
C9-P10	1.819
P10-C11	1.840
P10-C12	1.836
C7:C13	1.396
C13:C3	1.396
C1-H14	1.061
C4-H15	1.080
C5-H16	1.081
C6-H17	1.082
C8-H18	1.085
C9-H19	1.086
C11-H20	1.090
C11-H21	1.088
C11-H22	1.090
C12-H23	1.089
C12-H24	1.090
C12-H25	1.089
C13-H26	1.082

angle	value (degrees)
C1-C2-C3	179.9
C2-C3-C4	120.4
C2-C3-C13	120.1
C4-C3-C13	119.5
C3-C4-C5	119.7
C4-C5-C6	120.6
C5-C6-C7	120.5
C6-C7-C8	122.9
C6-C7-C13	118.5
C8-C7-C13	118.5
C7-C8-C9	128.6
C8-C9-P10	130.0
C9-P10-C11	101.1
C9-P10-C12	97.8